Conformers (calculated, gas phase, atoms numbered as in the SMILES, hydrogens last, ±0.4 kJ/mol)

O=C(/C=C\F)OCCl:

conformer,shape,energy above the lowest (kJ/mol)
1,O1-C2-C3-C4 176°; O1-C2-O6-C7 -3°; C2-O6-C7-Cl8 -85°,0.00
2,O1-C2-C3-C4 -1°; O1-C2-O6-C7 0°; C2-O6-C7-Cl8 -180°,6.01
3,O1-C2-C3-C4 -179°; O1-C2-O6-C7 0°; C2-O6-C7-Cl8 180°,6.93

O=C(/C=C/F)OCO:

conformer,shape,energy above the lowest (kJ/mol)
1,O1-C2-C3-C4 0°; O1-C2-O6-C7 -2°; C2-O6-C7-O8 68°; O6-C7-O8-H13 -74°; hydrogen bond O8-H···O1 2.21 Å,0.00
2,O1-C2-C3-C4 -178°; O1-C2-O6-C7 -1°; C2-O6-C7-O8 68°; O6-C7-O8-H13 -74°; hydrogen bond O8-H···O1 2.22 Å,1.24
3,O1-C2-C3-C4 0°; O1-C2-O6-C7 0°; C2-O6-C7-O8 -179°; O6-C7-O8-H13 -71°,15.15
4,O1-C2-C3-C4 176°; O1-C2-O6-C7 -1°; C2-O6-C7-O8 179°; O6-C7-O8-H13 -73°,16.59

O=C(/C=C/F)OCc1ccco1:

conformer,shape,energy above the lowest (kJ/mol)
1,O1-C2-C3-C4 0°; O1-C2-O6-C7 2°; C2-O6-C7-C8 82°; O6-C7-C8-C9 -92°,0.00
2,O1-C2-C3-C4 177°; O1-C2-O6-C7 -3°; C2-O6-C7-C8 -81°; O6-C7-C8-C9 94°,1.40
3,O1-C2-C3-C4 -1°; O1-C2-O6-C7 1°; C2-O6-C7-C8 177°; O6-C7-C8-C9 106°,2.60
4,O1-C2-C3-C4 179°; O1-C2-O6-C7 -1°; C2-O6-C7-C8 -178°; O6-C7-C8-C9 -106°,3.69

O=C(/C=C\F)OCc1ccco1:

conformer,shape,energy above the lowest (kJ/mol)
1,O1-C2-C3-C4 1°; O1-C2-O6-C7 1°; C2-O6-C7-C8 82°; O6-C7-C8-C9 -93°,0.00
2,O1-C2-C3-C4 179°; O1-C2-O6-C7 -2°; C2-O6-C7-C8 -81°; O6-C7-C8-C9 93°,0.61
3,O1-C2-C3-C4 1°; O1-C2-O6-C7 -1°; C2-O6-C7-C8 -177°; O6-C7-C8-C9 -105°,2.82
4,O1-C2-C3-C4 177°; O1-C2-O6-C7 0°; C2-O6-C7-C8 -180°; O6-C7-C8-C9 106°,3.33

O=C(/C=C\O)OCCCO:

conformer,shape,energy above the lowest (kJ/mol)
1,O1-C2-C3-C4 0°; C3-C4-O5-H13 0°; O1-C2-O6-C7 2°; C2-O6-C7-C8 -96°; O6-C7-C8-C9 66°; hydrogen bond O5-H···O1 1.77 Å; hydrogen bond O10-H···O1 2.00 Å,0.00
2,O1-C2-C3-C4 0°; C3-C4-O5-H13 0°; O1-C2-O6-C7 1°; C2-O6-C7-C8 82°; O6-C7-C8-C9 60°; hydrogen bond O5-H···O1 1.75 Å,10.58
3,O1-C2-C3-C4 0°; C3-C4-O5-H13 0°; O1-C2-O6-C7 1°; C2-O6-C7-C8 83°; O6-C7-C8-C9 63°; hydrogen bond O5-H···O1 1.75 Å,12.97
4,O1-C2-C3-C4 0°; C3-C4-O5-H13 0°; O1-C2-O6-C7 0°; C2-O6-C7-C8 -81°; O6-C7-C8-C9 -178°; hydrogen bond O5-H···O1 1.75 Å,13.93
5,O1-C2-C3-C4 0°; C3-C4-O5-H13 0°; O1-C2-O6-C7 -1°; C2-O6-C7-C8 178°; O6-C7-C8-C9 -178°; hydrogen bond O5-H···O1 1.75 Å,13.95

O=C(/C=C\Oc1ccccc1)OCF:

conformer,shape,energy above the lowest (kJ/mol)
1,O1-C2-C3-C4 -1°; C3-C4-O5-C6 167°; C4-O5-C6-C7 -37°; O1-C2-O12-C13 -4°; C2-O12-C13-F14 -86°,0.00
2,O1-C2-C3-C4 1°; C3-C4-O5-C6 167°; C4-O5-C6-C7 144°; O1-C2-O12-C13 3°; C2-O12-C13-F14 85°,0.02
3,O1-C2-C3-C4 -178°; C3-C4-O5-C6 -165°; C4-O5-C6-C7 38°; O1-C2-O12-C13 -3°; C2-O12-C13-F14 -84°,1.98
4,O1-C2-C3-C4 -176°; C3-C4-O5-C6 -165°; C4-O5-C6-C7 41°; O1-C2-O12-C13 3°; C2-O12-C13-F14 86°,2.10